## Conformers, calculated (isolated molecules, atoms numbered as in the SMILES, hydrogens last, ±0.1 kcal/mol)

### CS(=O)(=O)c1ccc2cncc(S(=O)(=O)c3ccncc3)c2c1

conformer: shape | relative energy (kcal/mol)
1: C1-S2-C5-C6 -92°; C11-C12-S13-O14 138°; C12-S13-C16-C17 76° | 0.00
2: C1-S2-C5-C6 -92°; C11-C12-S13-O14 5°; C12-S13-C16-C17 -105° | 0.02
3: C1-S2-C5-C6 86°; C11-C12-S13-O14 -2°; C12-S13-C16-C17 -115° | 1.00

### CCCNC(=O)C[N+](=O)[O-]

1: C1-C2-C3-N4 -180°; C2-C3-N4-C5 82°; C3-N4-C5-O6 3°; N4-C5-C7-N8 -28°; C5-C7-N8-O9 66°; hydrogen bond N4-H···O9 2.07 Å | 0.00
2: C1-C2-C3-N4 -63°; C2-C3-N4-C5 -82°; C3-N4-C5-O6 -2°; N4-C5-C7-N8 28°; C5-C7-N8-O9 113°; hydrogen bond N4-H···O10 2.08 Å | 0.05
3: C1-C2-C3-N4 63°; C2-C3-N4-C5 83°; C3-N4-C5-O6 3°; N4-C5-C7-N8 37°; C5-C7-N8-O9 113°; hydrogen bond N4-H···O10 2.07 Å | 0.05
4: C1-C2-C3-N4 -178°; C2-C3-N4-C5 84°; C3-N4-C5-O6 3°; N4-C5-C7-N8 35°; C5-C7-N8-O9 -67°; hydrogen bond N4-H···O9 2.07 Å | 0.08
5: C1-C2-C3-N4 -63°; C2-C3-N4-C5 -161°; C3-N4-C5-O6 2°; N4-C5-C7-N8 35°; C5-C7-N8-O9 114°; hydrogen bond N4-H···O10 2.05 Å | 0.90

### NC(=O)[C@@H]1O[C@@H]1CO

1: H9-N1-C2-O3 -170°; N1-C2-C4-O5 -29°; O5-C6-C7-O8 -149°; C6-C7-O8-H15 64°; hydrogen bond O8-H···O3 2.28 Å | 0.00
2: H9-N1-C2-O3 174°; N1-C2-C4-O5 -5°; O5-C6-C7-O8 76°; C6-C7-O8-H15 -61° | 0.71
3: H9-N1-C2-O3 -163°; N1-C2-C4-O5 -30°; O5-C6-C7-O8 -55°; C6-C7-O8-H15 -74° | 1.69
4: H9-N1-C2-O3 174°; N1-C2-C4-O5 -3°; O5-C6-C7-O8 78°; C6-C7-O8-H15 70° | 2.17
5: H9-N1-C2-O3 -167°; N1-C2-C4-O5 22°; O5-C6-C7-O8 -2°; C6-C7-O8-H15 40°; hydrogen bond N1-H···O8 1.96 Å | 2.72

### C#Cc1cccc(/C=C/CN(C)C)c1

1: C6-C7-C8-C9 -3°; C8-C9-C10-N11 126°; C9-C10-N11-C12 170° | 0.00
2: C6-C7-C8-C9 -11°; C8-C9-C10-N11 126°; C9-C10-N11-C12 171° | 0.00
3: C6-C7-C8-C9 -168°; C8-C9-C10-N11 -126°; C9-C10-N11-C12 67° | 0.05
4: C6-C7-C8-C9 176°; C8-C9-C10-N11 -126°; C9-C10-N11-C12 -170° | 0.06
5: C6-C7-C8-C9 164°; C8-C9-C10-N11 -16°; C9-C10-N11-C12 -75° | 0.85

### C#Cc1cccc(/C=C\CN(C)C)c1

1: C6-C7-C8-C9 35°; C8-C9-C10-N11 -91°; C9-C10-N11-C12 177° | 0.00
2: C6-C7-C8-C9 39°; C8-C9-C10-N11 142°; C9-C10-N11-C12 -68° | 0.31
3: C6-C7-C8-C9 132°; C8-C9-C10-N11 132°; C9-C10-N11-C12 -69° | 0.94
4: C6-C7-C8-C9 92°; C8-C9-C10-N11 126°; C9-C10-N11-C12 170° | 1.71

### FC(F)(N[C@@H]1C[C@@H]2CCCC[C@@]23NCC[C@@H]3CS1)c1nnon1

1: F1-C2-N4-C5 62°; C2-N4-C5-C6 -142°; F1-C2-C19-N20 157°; C6 on C7 axial; N13 on C12 axial; C16 on C12 equatorial | 0.00
2: F1-C2-N4-C5 -176°; C2-N4-C5-C6 -79°; F1-C2-C19-N20 55°; C6 on C7 axial; N13 on C12 axial; C16 on C12 equatorial | 1.14
3: F1-C2-N4-C5 -68°; C2-N4-C5-C6 -93°; F1-C2-C19-N20 -163°; C6 on C7 axial; N13 on C12 axial; C16 on C12 equatorial | 1.62
4: F1-C2-N4-C5 -80°; C2-N4-C5-C6 48°; F1-C2-C19-N20 46°; C6 on C7 axial; N13 on C12 axial; C16 on C12 equatorial | 1.76
5: F1-C2-N4-C5 48°; C2-N4-C5-C6 54°; F1-C2-C19-N20 177°; C6 on C7 axial; N13 on C12 axial; C16 on C12 equatorial | 2.64